Relaxed molecules, computed positions (Å). Atoms in the order of the SMILES, hydrogens last

C/C(C=O)=C\OC(F)(F)F:

Bonds of each atom but hydrogen, with their lengths:
C1: C2 1.492, H11 1.088, H12 1.089, H13 1.086
C2: C1 1.492, C3 1.470, C5 1.335
C3: C2 1.470, O4 1.210, H14 1.105
O4: C3 1.210
C5: C2 1.335, O6 1.374, H15 1.081
O6: C5 1.374, C7 1.355
C7: O6 1.355, F8 1.331, F9 1.315, F10 1.331
F8: C7 1.331
F9: C7 1.315
F10: C7 1.331

Double bonds: C2=C5, C3=O4

atom  x (Å)   y (Å)   z (Å)
C1    -1.046  0.735   1.514
C2    0.236   0.538   0.777
C3    1.469   1.131   1.314
O4    1.505   1.778   2.336
C5    0.380   -0.145  -0.361
O6    -0.699  -0.748  -0.962
C7    -0.431  -1.417  -2.109
F8    0.073   -0.616  -3.045
F9    -1.560  -1.931  -2.546
F10   0.447   -2.398  -1.916
H11   -0.958  0.342   2.525
H12   -1.261  1.799   1.605
H13   -1.871  0.243   1.007
H14   2.385   0.950   0.723
H15   1.331   -0.261  -0.862

CO/C(CC#N)=N\CC(N)=O:

Bonds of each atom but hydrogen, with their lengths:
C1: O2 1.430, H12 1.084, H13 1.088, H14 1.088
O2: C1 1.430, C3 1.348
C3: O2 1.348, C4 1.511, N7 1.265
C4: C3 1.511, C5 1.464, H15 1.086, H16 1.091
C5: C4 1.464, N6 1.155
N6: C5 1.155
N7: C3 1.265, C8 1.454
C8: N7 1.454, C9 1.518, H17 1.091, H18 1.091
C9: C8 1.518, N10 1.349, O11 1.218
N10: C9 1.349, H19 1.001, H20 1.003
O11: C9 1.218

Double bonds: C3=N7, C9=O11
Triple bond: C5#N6

atom  x (Å)   y (Å)   z (Å)
C1    0.622   -0.337  -2.697
O2    0.412   -0.632  -1.314
C3    0.023   0.339   -0.464
C4    -0.344  1.702   -1.003
C5    -1.561  1.674   -1.817
N6    -2.515  1.637   -2.467
N7    -0.051  0.133   0.782
C8    0.320   -1.191  1.254
C9    0.282   -1.308  2.767
N10   -0.167  -0.218  3.423
O11   0.632   -2.338  3.314
H12   0.959   -1.268  -3.139
H13   1.396   0.418   -2.822
H14   -0.300  -0.020  -3.179
H15   -0.504  2.349   -0.145
H16   0.464   2.122   -1.603
H17   1.325   -1.469  0.932
H18   -0.353  -1.951  0.855
H19   -0.216  -0.243  4.422
H20   -0.423  0.599   2.900